## Calculated bond dissociation enthalpies (isolated molecules, 298.15 K, some bonds left out, from a machine-learned potential, ±3 kJ/mol)

### COC(=O)c1cc(F)cc(S)c1

bond: radicals formed, bond dissociation enthalpy (kJ/mol)
C-O: [CH3] (methyl radical) + [O]C(=O)c1cc(F)cc(S)c1, 370.5
C-O: C[O] (methoxy radical) + O=[C]c1cc(F)cc(S)c1, 423.5
C-C: CO[C]=O + Fc1c[c]cc(S)c1, 449.4
C-F: COC(=O)c1c[c]cc(S)c1 + [F] (fluorine atom), 527.7
C-S: COC(=O)c1c[c]cc(F)c1 + [SH] (sulfanyl radical), 367.9
C-H: COC(=O)c1[c]c(F)cc(S)c1 + [H] (hydrogen atom), 489.3
C-H: COC(=O)c1cc(F)[c]c(S)c1 + [H] (hydrogen atom), 484.1
S-H: COC(=O)c1cc(F)cc([S])c1 + [H] (hydrogen atom), 341.6
C-H: COC(=O)c1[c]c(S)cc(F)c1 + [H] (hydrogen atom), 480.6

### COC(=O)c1cc(N)cc(C(C)=O)c1

C-O: [CH3] (methyl radical) + CC(=O)c1cc(N)cc(C([O])=O)c1, 367.0
C-O: C[O] (methoxy radical) + CC(=O)c1cc(N)cc([C]=O)c1, 421.7
C-C: CO[C]=O + CC(=O)c1c[c]cc(N)c1, 451.7
C-N: COC(=O)c1c[c]cc(C(C)=O)c1 + [NH2] (amino radical), 439.4
C-C: COC(=O)c1c[c]cc(N)c1 + C[C]=O (acetyl radical), 411.3
C-C: COC(=O)c1cc(N)cc([C]=O)c1 + [CH3] (methyl radical), 357.7
C-H: [CH2]OC(=O)c1cc(N)cc(C(C)=O)c1 + [H] (hydrogen atom), 415.0
C-H: COC(=O)c1[c]c(N)cc(C(C)=O)c1 + [H] (hydrogen atom), 478.5
N-H: COC(=O)c1cc([NH])cc(C(C)=O)c1 + [H] (hydrogen atom), 388.7
C-H: COC(=O)c1cc(N)[c]c(C(C)=O)c1 + [H] (hydrogen atom), 474.4
C-H: [CH2]C(=O)c1cc(N)cc(C(=O)OC)c1 + [H] (hydrogen atom), 404.0
C-H: COC(=O)c1[c]c(C(C)=O)cc(N)c1 + [H] (hydrogen atom), 476.4

### COC(=O)c1cc(NC(C)=O)cc(C(N)=O)c1

C-O: [CH3] (methyl radical) + CC(=O)Nc1cc(C(N)=O)cc(C([O])=O)c1, 370.4
C-O: C[O] (methoxy radical) + CC(=O)Nc1cc([C]=O)cc(C(N)=O)c1, 424.0
C-C: CO[C]=O + CC(=O)Nc1c[c]cc(C(N)=O)c1, 452.1
C-N: COC(=O)c1c[c]cc(C(N)=O)c1 + CC([NH])=O, 463.4
C-N: COC(=O)c1cc([NH])cc(C(N)=O)c1 + C[C]=O (acetyl radical), 355.2
C-C: COC(=O)c1cc(N[C]=O)cc(C(N)=O)c1 + [CH3] (methyl radical), 370.9
C-C: COC(=O)c1c[c]cc(NC(C)=O)c1 + N[C]=O, 423.2
C-N: COC(=O)c1cc([C]=O)cc(NC(C)=O)c1 + [NH2] (amino radical), 416.3
C-H: [CH2]OC(=O)c1cc(NC(C)=O)cc(C(N)=O)c1 + [H] (hydrogen atom), 415.6
C-H: COC(=O)c1[c]c(NC(C)=O)cc(C(N)=O)c1 + [H] (hydrogen atom), 479.7
N-H: COC(=O)c1cc([N]C(C)=O)cc(C(N)=O)c1 + [H] (hydrogen atom), 411.5
C-H: [CH2]C(=O)Nc1cc(C(N)=O)cc(C(=O)OC)c1 + [H] (hydrogen atom), 409.8
C-H: COC(=O)c1cc(NC(C)=O)[c]c(C(N)=O)c1 + [H] (hydrogen atom), 461.3
N-H: COC(=O)c1cc(NC(C)=O)cc(C([NH])=O)c1 + [H] (hydrogen atom), 468.0
C-H: COC(=O)c1[c]c(C(N)=O)cc(NC(C)=O)c1 + [H] (hydrogen atom), 476.0

### COC(=O)c1cc(NC(C)=O)cc(OC(C)=O)c1

C-O: [CH3] (methyl radical) + CC(=O)Nc1cc(OC(C)=O)cc(C([O])=O)c1, 368.7
C-O: C[O] (methoxy radical) + CC(=O)Nc1cc([C]=O)cc(OC(C)=O)c1, 422.8
C-C: CO[C]=O + CC(=O)Nc1c[c]cc(OC(C)=O)c1, 452.8
C-N: COC(=O)c1c[c]cc(OC(C)=O)c1 + CC([NH])=O, 462.1
C-N: COC(=O)c1cc([NH])cc(OC(C)=O)c1 + C[C]=O (acetyl radical), 352.2
C-C: COC(=O)c1cc(N[C]=O)cc(OC(C)=O)c1 + [CH3] (methyl radical), 369.9
C-O: COC(=O)c1c[c]cc(NC(C)=O)c1 + CC([O])=O, 417.8
C-O: COC(=O)c1cc([O])cc(NC(C)=O)c1 + C[C]=O (acetyl radical), 324.6
C-C: COC(=O)c1cc(NC(C)=O)cc(O[C]=O)c1 + [CH3] (methyl radical), 390.3
C-H: [CH2]OC(=O)c1cc(NC(C)=O)cc(OC(C)=O)c1 + [H] (hydrogen atom), 415.1
C-H: COC(=O)c1[c]c(NC(C)=O)cc(OC(C)=O)c1 + [H] (hydrogen atom), 481.3
N-H: COC(=O)c1cc([N]C(C)=O)cc(OC(C)=O)c1 + [H] (hydrogen atom), 408.7
C-H: [CH2]C(=O)Nc1cc(OC(C)=O)cc(C(=O)OC)c1 + [H] (hydrogen atom), 409.5
C-H: COC(=O)c1cc(NC(C)=O)[c]c(OC(C)=O)c1 + [H] (hydrogen atom), 476.3
C-H: [CH2]C(=O)Oc1cc(NC(C)=O)cc(C(=O)OC)c1 + [H] (hydrogen atom), 412.1
C-H: COC(=O)c1[c]c(OC(C)=O)cc(NC(C)=O)c1 + [H] (hydrogen atom), 482.2

### COC(=O)c1cc(NC(C)=O)cc(S(C)(=O)=O)c1

C-O: [CH3] (methyl radical) + CC(=O)Nc1cc(C([O])=O)cc(S(C)(=O)=O)c1, 372.8
C-O: C[O] (methoxy radical) + CC(=O)Nc1cc([C]=O)cc(S(C)(=O)=O)c1, 425.9
C-C: CO[C]=O + CC(=O)Nc1c[c]cc(S(C)(=O)=O)c1, 449.1
C-N: COC(=O)c1c[c]cc(S(C)(=O)=O)c1 + CC([NH])=O, 462.8
C-N: COC(=O)c1cc([NH])cc(S(C)(=O)=O)c1 + C[C]=O (acetyl radical), 356.1
C-C: COC(=O)c1cc(N[C]=O)cc(S(C)(=O)=O)c1 + [CH3] (methyl radical), 372.6
C-S: COC(=O)c1c[c]cc(NC(C)=O)c1 + C[S](=O)=O, 344.2
C-S: COC(=O)c1cc(NC(C)=O)cc([S](=O)=O)c1 + [CH3] (methyl radical), 302.1
C-H: [CH2]OC(=O)c1cc(NC(C)=O)cc(S(C)(=O)=O)c1 + [H] (hydrogen atom), 416.4
C-H: COC(=O)c1[c]c(NC(C)=O)cc(S(C)(=O)=O)c1 + [H] (hydrogen atom), 483.5
N-H: COC(=O)c1cc([N]C(C)=O)cc(S(C)(=O)=O)c1 + [H] (hydrogen atom), 412.6
C-H: [CH2]C(=O)Nc1cc(C(=O)OC)cc(S(C)(=O)=O)c1 + [H] (hydrogen atom), 410.2
C-H: COC(=O)c1cc(NC(C)=O)[c]c(S(C)(=O)=O)c1 + [H] (hydrogen atom), 475.6
C-H: [CH2]S(=O)(=O)c1cc(NC(C)=O)cc(C(=O)OC)c1 + [H] (hydrogen atom), 437.1
C-H: COC(=O)c1[c]c(S(C)(=O)=O)cc(NC(C)=O)c1 + [H] (hydrogen atom), 487.9

### COC(=O)c1cc(NC(C)=O)cc([N+](=O)[O-])c1

C-O: [CH3] (methyl radical) + CC(=O)Nc1cc(C([O])=O)cc([N+](=O)[O-])c1, 373.2
C-O: C[O] (methoxy radical) + CC(=O)Nc1cc([C]=O)cc([N+](=O)[O-])c1, 426.1
C-C: CO[C]=O + CC(=O)Nc1c[c]cc([N+](=O)[O-])c1, 448.6
C-N: COC(=O)c1c[c]cc([N+](=O)[O-])c1 + CC([NH])=O, 462.2
C-N: COC(=O)c1cc([NH])cc([N+](=O)[O-])c1 + C[C]=O (acetyl radical), 355.5
C-C: COC(=O)c1cc(N[C]=O)cc([N+](=O)[O-])c1 + [CH3] (methyl radical), 372.5
C-H: [CH2]OC(=O)c1cc(NC(C)=O)cc([N+](=O)[O-])c1 + [H] (hydrogen atom), 416.6
C-H: COC(=O)c1[c]c(NC(C)=O)cc([N+](=O)[O-])c1 + [H] (hydrogen atom), 482.2
N-H: COC(=O)c1cc([N]C(C)=O)cc([N+](=O)[O-])c1 + [H] (hydrogen atom), 415.2
C-H: [CH2]C(=O)Nc1cc(C(=O)OC)cc([N+](=O)[O-])c1 + [H] (hydrogen atom), 410.3
C-H: COC(=O)c1cc(NC(C)=O)[c]c([N+](=O)[O-])c1 + [H] (hydrogen atom), 486.5
C-H: COC(=O)c1[c]c([N+](=O)[O-])cc(NC(C)=O)c1 + [H] (hydrogen atom), 490.7
C-N: COC(=O)c1c[c]cc(NC(C)=O)c1 + O=[N+][O-], 302.1

### COC(=O)c1cc(OC)cc(SC)c1

C-O: [CH3] (methyl radical) + COc1cc(SC)cc(C([O])=O)c1, 366.8
C-O: C[O] (methoxy radical) + COc1cc([C]=O)cc(SC)c1, 420.6
C-C: CO[C]=O + COc1c[c]cc(SC)c1, 450.9
C-O: COC(=O)c1c[c]cc(SC)c1 + C[O] (methoxy radical), 428.0
C-O: COC(=O)c1cc([O])cc(SC)c1 + [CH3] (methyl radical), 276.0
C-S: COC(=O)c1c[c]cc(OC)c1 + C[S], 362.7
C-S: COC(=O)c1cc([S])cc(OC)c1 + [CH3] (methyl radical), 285.7
C-H: [CH2]OC(=O)c1cc(OC)cc(SC)c1 + [H] (hydrogen atom), 414.7
C-H: COC(=O)c1[c]c(OC)cc(SC)c1 + [H] (hydrogen atom), 483.5
C-H: [CH2]Oc1cc(SC)cc(C(=O)OC)c1 + [H] (hydrogen atom), 410.9
C-H: COC(=O)c1cc(OC)[c]c(SC)c1 + [H] (hydrogen atom), 475.2
C-H: [CH2]Sc1cc(OC)cc(C(=O)OC)c1 + [H] (hydrogen atom), 394.8
C-H: COC(=O)c1[c]c(SC)cc(OC)c1 + [H] (hydrogen atom), 477.6

### COC(=O)c1cc(S)cc(C(=O)O)c1

C-O: [CH3] (methyl radical) + [O]C(=O)c1cc(S)cc(C(=O)O)c1, 370.4
C-O: C[O] (methoxy radical) + O=[C]c1cc(S)cc(C(=O)O)c1, 423.5
C-C: CO[C]=O + O=C(O)c1c[c]cc(S)c1, 450.3
C-S: COC(=O)c1c[c]cc(C(=O)O)c1 + [SH] (sulfanyl radical), 367.9
C-C: COC(=O)c1c[c]cc(S)c1 + O=[C]O, 445.1
C-O: COC(=O)c1cc(S)cc([C]=O)c1 + [OH] (hydroxyl radical), 459.6
C-H: COC(=O)c1[c]c(S)cc(C(=O)O)c1 + [H] (hydrogen atom), 479.5
S-H: COC(=O)c1cc([S])cc(C(=O)O)c1 + [H] (hydrogen atom), 342.9
C-H: COC(=O)c1cc(S)[c]c(C(=O)O)c1 + [H] (hydrogen atom), 477.8
O-H: COC(=O)c1cc(S)cc(C([O])=O)c1 + [H] (hydrogen atom), 460.0
C-H: COC(=O)c1[c]c(C(=O)O)cc(S)c1 + [H] (hydrogen atom), 483.6